## Calculated conformers of c1n[nH]c(OC[C@@H]2CC[C@@H]3CCNCC[C@@H]3C2)n1 (gas phase, atoms numbered as in the SMILES, hydrogens last, machine-learned potential, ±0.4 kJ/mol)

conformer	shape	energy above the lowest (kJ/mol)
1	N3-C4-O5-C6 -180°; C4-O5-C6-C7 -174°; O5-C6-C7-C8 -179°; C6 on C7 axial; C11 on C10 equatorial; C15 on C16 axial	0.0
2	N3-C4-O5-C6 -179°; C4-O5-C6-C7 175°; O5-C6-C7-C8 -66°; C6 on C7 axial; C11 on C10 equatorial; C15 on C16 axial	0.3
3	N3-C4-O5-C6 -176°; C4-O5-C6-C7 79°; O5-C6-C7-C8 179°; C6 on C7 axial; C11 on C10 equatorial; C15 on C16 axial	0.5
4	N3-C4-O5-C6 179°; C4-O5-C6-C7 -180°; O5-C6-C7-C8 -173°	5.4
5	N3-C4-O5-C6 -180°; C4-O5-C6-C7 176°; O5-C6-C7-C8 -66°	7.3